Bonds broken and formed, computed (gas phase, 298.15 K, bond dissociation enthalpies in kcal/mol, from a machine-learned potential, ±0.7 kcal/mol):

O=C(CCc1ccccc1)Nc1cccc(F)c1 + chloromethane, CCl -> methane, C + O=C(CCc1ccccc1)Nc1cccc(F)c1Cl; broken H-C in O=C(CCc1ccccc1)Nc1cccc(F)c1 115.7, C-Cl in chloromethane, CCl 83.6; formed H-C in methane, C 104.7, C-Cl in O=C(CCc1ccccc1)Nc1cccc(F)c1Cl 98.1; ΔH 199.3 - 202.8 = -3.5 kcal/mol